Bond dissociation enthalpies (calculated, isolated molecules, 298.15 K, from a machine-learned potential, ±0.02 eV):

**NCC#CCS**

bond	radicals formed	bond dissociation enthalpy (eV)
C-C	[CH2]N + [C]#CCS	5.069
C-C	[C]#CCN + [CH2]S	5.029
N-H	[NH]CC#CCS + hydrogen atom, [H]	4.389
S-H	NCC#CC[S] + hydrogen atom, [H]	3.794
C-H	NCC#C[CH]S + hydrogen atom, [H]	3.610
C-H	N[CH]C#CCS + hydrogen atom, [H]	3.522
C-N	amino radical, [NH2] + [CH2]C#CCS	3.181
C-S	[CH2]C#CCN + sulfanyl radical, [SH]	2.665

**COC1CCN(N(C)C)CC1**

bond	radicals formed	bond dissociation enthalpy (eV)
C-H	COC1[CH]CN(N(C)C)CC1 + hydrogen atom, [H]	4.364
C-H	[CH2]OC1CCN(N(C)C)CC1 + hydrogen atom, [H]	4.131
C-H	CO[C]1CCN(N(C)C)CC1 + hydrogen atom, [H]	4.119
C-H	COC1C[CH]N(N(C)C)CC1 + hydrogen atom, [H]	4.011
C-H	[CH2]N(C)N1CCC(OC)CC1 + hydrogen atom, [H]	4.009
C-O	methoxy radical, C[O] + CN(C)N1CC[CH]CC1	3.751
C-O	methyl radical, [CH3] + CN(C)N1CCC([O])CC1	3.626
C-N	C[N]N1CCC(OC)CC1 + methyl radical, [CH3]	2.761
N-N	COC1CC[N]CC1 + C[N]C	2.489

**CS(=O)(=O)c1ccc2ccc(C(=O)O)nc2c1**

bond	radicals formed	bond dissociation enthalpy (eV)
C-H	CS(=O)(=O)c1[c]c2nc(C(=O)O)ccc2cc1 + hydrogen atom, [H]	5.059
C-H	CS(=O)(=O)c1ccc2c[c]c(C(=O)O)nc2c1 + hydrogen atom, [H]	5.039
C-H	CS(=O)(=O)c1[c]cc2ccc(C(=O)O)nc2c1 + hydrogen atom, [H]	4.982
C-H	CS(=O)(=O)c1c[c]c2ccc(C(=O)O)nc2c1 + hydrogen atom, [H]	4.930
C-H	CS(=O)(=O)c1ccc2[c]cc(C(=O)O)nc2c1 + hydrogen atom, [H]	4.915
O-H	CS(=O)(=O)c1ccc2ccc(C([O])=O)nc2c1 + hydrogen atom, [H]	4.903
C-O	CS(=O)(=O)c1ccc2ccc([C]=O)nc2c1 + hydroxyl radical, [OH]	4.889
C-H	[CH2]S(=O)(=O)c1ccc2ccc(C(=O)O)nc2c1 + hydrogen atom, [H]	4.525
C-C	CS(=O)(=O)c1ccc2cc[c]nc2c1 + O=[C]O	4.384
C-S	C[S](=O)=O + O=C(O)c1ccc2cc[c]cc2n1	3.539
C-S	methyl radical, [CH3] + O=C(O)c1ccc2ccc([S](=O)=O)cc2n1	3.133

**CC(=O)CC(O)(C#N)[Si](C)(C)C**

bond	radicals formed	bond dissociation enthalpy (eV)
C-C	CC(=O)C[C](O)[Si](C)(C)C + [C]#N	4.747
C-H	[CH2][Si](C)(C)C(O)(C#N)CC(C)=O + hydrogen atom, [H]	4.384
O-H	CC(=O)CC([O])(C#N)[Si](C)(C)C + hydrogen atom, [H]	4.296
C-H	[CH2]C(=O)CC(O)(C#N)[Si](C)(C)C + hydrogen atom, [H]	4.293
C-Si	CC(=O)CC(O)(C#N)[Si](C)C + methyl radical, [CH3]	4.057
C-H	CC(=O)[CH]C(O)(C#N)[Si](C)(C)C + hydrogen atom, [H]	3.970
C-C	methyl radical, [CH3] + C[Si](C)(C)C(O)(C#N)C[C]=O	3.749
C-C	acetyl radical, C[C]=O + [CH2]C(O)(C#N)[Si](C)(C)C	3.654
C-O	CC(=O)C[C](C#N)[Si](C)(C)C + hydroxyl radical, [OH]	3.556
C-Si	CC(=O)C[C](O)C#N + C[Si](C)C	3.320
C-C	[CH2]C(C)=O + C[Si](C)(C)[C](O)C#N	3.041

**COC(=O)C(C=O)CP(C)C**

bond	radicals formed	bond dissociation enthalpy (eV)
C-O	methoxy radical, C[O] + CP(C)CC([C]=O)C=O	4.354
C-H	[CH2]OC(=O)C(C=O)CP(C)C + hydrogen atom, [H]	4.340
C-H	[CH2]P(C)CC(C=O)C(=O)OC + hydrogen atom, [H]	4.247
C-H	COC(=O)C([CH]P(C)C)C=O + hydrogen atom, [H]	4.108
C-H	COC(=O)C([C]=O)CP(C)C + hydrogen atom, [H]	3.885
C-O	methyl radical, [CH3] + CP(C)CC(C=O)C([O])=O	3.839
C-H	COC(=O)[C](C=O)CP(C)C + hydrogen atom, [H]	3.620
C-C	CO[C]=O + CP(C)C[CH]C=O	3.413
C-P	COC(=O)C(C=O)C[P]C + methyl radical, [CH3]	3.230
C-C	COC(=O)[CH]C=O + [CH2]P(C)C	3.222
C-P	[CH2]C(C=O)C(=O)OC + C[P]C	3.183
C-C	COC(=O)[CH]CP(C)C + formyl radical, [CH]=O	3.111